Acidities (calculated, isolated molecules, 298.15 K, from a machine-learned potential, ±2 kJ/mol)

Oc1c[nH]c2cc(Br)ccc12:

ion formed: atom, deprotonation enthalpy (kJ/mol)
[O-]c1c[nH]c2cc(Br)ccc12: O, 1452.6

NC1CN(C2CC2)CCO1:

[NH-]C1CN(C2CC2)CCO1: N, 1613.6

CSC1CC(F)CCC1=O:

CS[C-]1CC(F)CCC1=O: C, 1472.7
CSC1CC(F)C[CH-]C1=O: C, 1506.5

O=C(O)c1cccc(S(=O)(=O)NCC2CC2)c1:

O=C([O-])c1cccc(S(=O)(=O)NCC2CC2)c1: O, 1375.9
O=C(O)c1cccc(S(=O)(=O)[N-]CC2CC2)c1: N, 1415.3

C=C(O)CC#N:

C=C([O-])CC#N: O, 1434.8
C=C(O)[CH-]C#N: C, 1482.6

CC(=O)C1NC1Oc1ccccc1:

[CH2-]C(=O)C1NC1Oc1ccccc1: C, 1476.1
CC(=O)C1[N-]C1Oc1ccccc1: N, 1502.5
CC(=O)[C-]1NC1Oc1ccccc1: C, 1542.5

CP(C)C1C(=O)NC1S:

CP(C)C1C(=O)NC1[S-]: S, 1408.2
CP(C)C1C(=O)[N-]C1S: N, 1444.6
CP(C)[C-]1C(=O)NC1S: C, 1482.5

CCc1cc(-c2ccccc2)n[nH]1:

CCc1cc(-c2ccccc2)n[n-]1: N, 1451.6

O=Cc1nc2ccc(Br)cc2[nH]1:

O=Cc1nc2ccc(Br)cc2[n-]1: N, 1375.5

COC1CCC2SCOC2(NC(=O)c2ccc3ccsc3c2)CC1:

COC1CCC2SCOC2([N-]C(=O)c2ccc3ccsc3c2)CC1: N, 1416.8